Isomers, computed (isolated molecules, 298.15 K, from a machine-learned potential, ±0.011 eV)

**C6H10O3S**

isomer: relative enthalpy (eV)
O=C(S)/C=C/[C@@H](O)CCO: 0.000
O=C(S)/C=C\[C@@H](O)CCO: 0.038

**C10H11Cl**

ClC/C=C/Cc1ccccc1: 0.000
ClC/C=C\Cc1ccccc1: 0.052

**C16H11ClN2O4S**

CS(=O)(=O)c1c(C(=O)c2cccc(/C=C/Cl)c2C#N)ccnc1O: 0.000
CS(=O)(=O)c1c(C(=O)c2cccc(/C=C\Cl)c2C#N)ccnc1O: 0.003

**C18H26ClNO**

CC[C@@H](/C=C/[C@@H]1CC[C@H]2CCC[C@@H]2C1)Oc1c[nH]cc1Cl: 0.000
CC[C@@H](/C=C/[C@@H]1CC[C@@H]2CCC[C@@H]2C1)Oc1c[nH]cc1Cl: 0.031
CC[C@@H](/C=C/[C@H]1CC[C@@H]2CCC[C@@H]2C1)Oc1c[nH]cc1Cl: 0.039
CC[C@@H](/C=C/[C@@H]1CC[C@H]2CCC[C@H]2C1)Oc1c[nH]cc1Cl: 0.060

**C13H17Cl**

CC(C)(C)C/C=C/c1ccc(Cl)cc1: 0.000
CC(C)(C)C/C=C\c1ccc(Cl)cc1: 0.098

**C8H11N5O3**

C/C=C/C(=N\OCNC(C)=O)c1nnon1: 0.000
C/C=C\C(=N/OCNC(C)=O)c1nnon1: 0.047
C/C=C/C(=N/OCNC(C)=O)c1nnon1: 0.049
C/C=C\C(=N\OCNC(C)=O)c1nnon1: 0.197

**C10H10N2O2S**

N#COCCc1cccc(/C=N/O)c1S: 0.000
N#COCCc1cccc(/C=N\O)c1S: 0.146

**C9H14O**

C=CC/C(O)=C/C1CCC1: 0.000
C=CC/C(O)=C\C1CCC1: 0.067